Computed interaction energies of acetonitrile (CC#N) and chloromethane (CCl), C···Cl (isolated molecules, molecules kept rigid in the shapes that they have in contact, zero with the same shapes far apart, ±0.1 kcal/mol)

distance (Å): energy (kcal/mol)
3.04: -2.1
3.24: -3.7
3.44: -4.0
3.64: -3.8
3.84: -3.4
4.14: -2.7
4.44: -2.1
4.94: -1.4
5.44: -1.0
6.44: -0.5
7.44: -0.3
9.44: -0.1